Calculated isomers (gas phase, 298.15 K):

C8H14N2 (±1.9 kJ/mol)

| isomer | ΔH relative to the lowest isomer listed (kJ/mol) |
| --- | --- |
| CN(C)/N=C/C=C/C1CC1 | 86 |
| C=C(C)/C=C/C=N/N(C)C | 33 |
| CC(C)(C)C/C=C/C=[N+]=[N-] | 0 |

C14H20N4O2S (±1.3 kJ/mol)

| isomer | ΔH relative to the lowest isomer listed (kJ/mol) |
| --- | --- |
| CN[C@@]1(S[C@H]2CNC[C@H]2C(=O)OC)Cc2cncnc2C1 | 14 |
| CN[C@@]1(S[C@@H]2CNC[C@@H]2C(=O)OC)Cc2cncnc2C1 | 12 |
| CN[C@@]1(S[C@@H]2CNC[C@H]2C(=O)OC)Cc2cncnc2C1 | 4 |
| CN[C@@]1(S[C@H]2CNC[C@@H]2C(=O)OC)Cc2cncnc2C1 | 0 |

C13H24N2O3 (±1.2 kJ/mol)

| isomer | ΔH relative to the lowest isomer listed (kJ/mol) |
| --- | --- |
| CC(=O)N[C@@H]1OC[C@H](C(C)=O)CN[C@H]1C(C)(C)C | 6 |
| CC(=O)N[C@@H]1OC[C@@H](C(C)=O)CN[C@H]1C(C)(C)C | 1 |
| CC(=O)N[C@@H]1OC[C@H](C(C)=O)CN[C@@H]1C(C)(C)C | 1 |
| CC(=O)N[C@@H]1OC[C@@H](C(C)=O)CN[C@@H]1C(C)(C)C | 0 |

C13H11NO2 (±3 kJ/mol)

| isomer | ΔH relative to the lowest isomer listed (kJ/mol) |
| --- | --- |
| C#CC[C@@H](OC(C)=O)c1ccc(C#N)cc1 | 46 |
| Nc1ccc(C(=C=O)Cc2ccco2)cc1 | 29 |
| CC(=O)CC(=C=O)Cc1ccc(C#N)cc1 | 0 |

C6H9F2NO (±0.8 kJ/mol)

| isomer | ΔH relative to the lowest isomer listed (kJ/mol) |
| --- | --- |
| C/N=C(/C[C@@H]1CO1)C(F)F | 11 |
| C/N=C(\C[C@@H]1CO1)C(F)F | 0 |

C14H25NO4S (±1.3 kJ/mol)

| isomer | ΔH relative to the lowest isomer listed (kJ/mol) |
| --- | --- |
| ON[C@@]12CC[C@@H](O)[C@H]1[C@@H](SCC1CCCCC1)OCO2 | 15 |
| ON[C@@]12CC[C@@H](O)[C@H]1[C@H](SCC1CCCCC1)OCO2 | 9 |
| ON[C@@]12CC[C@@H](O)[C@@H]1[C@H](SCC1CCCCC1)OCO2 | 6 |
| ON[C@@]12CC[C@@H](O)[C@@H]1[C@@H](SCC1CCCCC1)OCO2 | 0 |